Bond strengths of CC(S)CCBr, calculated (isolated molecules, 298.15 K, ±0.4 kcal/mol):

bond: radicals formed | bond dissociation enthalpy (kcal/mol)
C-C: [CH3] + S[CH]CCBr | 84.7
C-S: C[CH]CCBr + [SH] | 74.7
C-C: C[CH]S + [CH2]CBr | 82.0
C-C: [CH2]C(C)S + [CH2]Br | 89.5
C-Br: [CH2]CC(C)S + [Br] | 71.9
C-H: [CH2]C(S)CCBr + [H] | 100.8
C-H: C[C](S)CCBr + [H] | 93.4
S-H: CC([S])CCBr + [H] | 87.6
C-H: CC(S)[CH]CBr + [H] | 96.0
C-H: CC(S)C[CH]Br + [H] | 99.2